Computed reaction enthalpies from bond strengths (isolated molecules, 298.15 K, bond dissociation enthalpies in kJ/mol, from a machine-learned potential, ±2 kJ/mol)

C1CCC2NCC2C1 + C (methane) → CC12CCCCC1CN2 + [H][H] (hydrogen); broken C-H in C1CCC2NCC2C1 390.9, C-H in C (methane) 438.0; formed C-C in CC12CCCCC1CN2 356.9, H-H in [H][H] (hydrogen) 435.4; ΔH 828.9 - 792.3 = 36.6 kJ/mol